## Enthalpies of isomers (calculated, gas phase, 298.15 K)

### C11H19NO5S2 (±0.3 kcal/mol)

isomer: enthalpy above the lowest of these (kcal/mol)
CO[C@H]1C[C@H]2SCC[C@@H](S(C)(=O)=O)[C@@]2(C)[C@H]1[N+](=O)[O-]: 9.7
CO[C@H]1C[C@@H]2SCC[C@H](S(C)(=O)=O)[C@]2(C)[C@H]1[N+](=O)[O-]: 5.4
CO[C@H]1C[C@H]2SCC[C@@H](S(C)(=O)=O)[C@]2(C)[C@H]1[N+](=O)[O-]: 4.6
CO[C@H]1C[C@H]2SCC[C@H](S(C)(=O)=O)[C@@]2(C)[C@@H]1[N+](=O)[O-]: 0.0

### C12H12F3N3OS (±0.3 kcal/mol)

FC(F)(F)O[C@]12CC[C@@H]1[C@H](/C=C/c1cnncn1)CS2: 21.1
FC(F)(F)O[C@]12CC[C@H]1[C@@H](/C=C\c1cnncn1)CS2: 1.8
FC(F)(F)O[C@]12CC[C@H]1[C@H](/C=C\c1cnncn1)CS2: 1.3
FC(F)(F)O[C@]12CC[C@H]1[C@@H](/C=C/c1cnncn1)CS2: 0.0

### C15H20O (±0.7 kcal/mol)

c1ccc(C[C@H]2CCC[C@@H](C3CC3)O2)cc1: 25.9
CC(C)(C)[C@H]1CC[C@@H](c2ccccc2)C1=O: 0.0

### C18H23F2N3S (±1 kcal/mol)

CSc1ccc(N)nc1/C=C\N1CC[C@]23C[C@H]2CC[C@H](C(F)F)[C@H]13: 21.8
FC(F)[C@H](c1nsc2ccncc12)[C@H]1CCC[C@H]2CCNC[C@H]2C1: 0.0

### C15H19NO3S (±0.3 kcal/mol)

COc1c(C=O)ccc(O)c1/N=C\[C@H]1CCCCCS1: 1.5
COc1c(C=O)ccc(O)c1/N=C/[C@H]1CCCCCS1: 0.0

### C4H10O4S (±0.19 kcal/mol)

CO[C@](O)(CO)[S@](C)=O: 1.3
CO[C@](O)(CO)[S@@](C)=O: 0.0

### C6H5NOS (±0.4 kcal/mol)

CSc1ccc(C#N)o1: 12.7
CSc1cocc1C#N: 11.6
COc1cscc1C#N: 8.8
N#CCc1ccc(O)s1: 3.8
N#Cc1ccc(CO)s1: 1.9
N#Cc1cscc1CO: 0.0

### C4H4N2O2 (±0.18 kcal/mol)

C#CC/N=C\[N+](=O)[O-]: 0.6
C#CC/N=C/[N+](=O)[O-]: 0.0